**Calculated reaction enthalpies from bond strengths (gas phase, 298.15 K, bond dissociation enthalpies in kJ/mol, ±2 kJ/mol)**

COCc1cnno1 + CCl → C + ClCOCc1cnno1; broken H-C in COCc1cnno1 406.9, C-Cl in CCl 349.7; formed H-C in C 438.0, C-Cl in ClCOCc1cnno1 347.6; ΔH 756.6 - 785.6 = -29.0 kJ/mol